Geometry (computed, isolated molecules, Å, at the energy minimum):

25
C8H15NO
C -1.4900 0.7132 0.4890
C 2.5656 -2.1760 -0.4070
H -0.1345 -1.5431 -0.0985
H 0.5148 1.4209 0.0956
H 3.5708 -2.2885 -0.0053
H -2.2108 0.3939 2.5060
H 0.4950 -1.1532 -2.6738
H 1.9844 -3.0479 -0.1049
C 0.5052 -0.7254 -0.4438
C -2.1377 2.0832 0.3292
H -3.1036 2.1127 0.8330
H -2.2808 2.3286 -0.7215
O -0.7982 1.3682 -2.6369
H -0.8235 -0.6106 2.0859
C -1.2684 0.3770 1.9587
H 2.5038 -0.0268 -0.2342
H 2.6422 -2.1821 -1.4946
H -2.1570 -0.0393 0.0546
H -0.6015 1.1091 2.4182
H 1.8766 -0.8768 1.1722
C 1.9136 -0.8901 0.0802
C -0.1761 0.6584 -0.2721
C -0.2870 0.6610 -1.8073
H -1.5044 2.8534 0.7742
N 0.4015 -0.5197 -1.8970

Structure: CC[C@@H]1NC(=O)[C@H]1C(C)C

19
C6H8F3NO
O 0.1371 -3.0124 -1.2989
F 2.9160 -1.3235 -0.5588
C -0.5427 0.1078 -0.4326
H -1.5276 -0.2397 1.4242
H -0.2878 0.9299 -1.1039
H 0.7988 -1.0688 0.9147
H 0.3970 1.3364 1.8712
H -1.9756 -1.1317 -1.6852
H -2.2848 0.9850 0.4226
C -1.3198 0.6060 0.7652
H -1.1350 2.0526 2.3648
C 1.9861 -0.3826 -0.7067
F 2.4354 0.7273 -0.0996
N -1.1345 -1.0331 -1.1416
H -0.3711 2.5507 0.8576
C -0.0875 -1.8870 -0.9555
C 0.6683 -0.8126 -0.1341
F 1.8925 -0.1030 -2.0120
C -0.5648 1.6987 1.5087

Structure: CC[C@@H]1NC(=O)[C@H]1C(F)(F)F

24
C8H13NO2
H -2.0780 2.8628 1.1540
H -1.0219 3.3449 -0.1660
C -1.0677 2.7705 0.7598
H 2.1423 -0.4977 -0.1542
O 0.5689 -1.5413 1.7755
N 0.9082 1.6985 -1.3731
C 0.7073 1.1704 -0.0128
C -0.7023 1.3127 0.5161
H -0.7514 -1.1136 -0.9559
C 1.3478 0.5213 -1.9114
C 1.1790 -0.2058 -0.5690
H -0.3850 3.2295 1.4753
H 1.4179 1.5861 0.7040
H 0.9305 2.6342 -1.7427
H 0.6128 -2.1443 -1.2718
O 1.7158 0.2100 -3.0147
H -1.7124 -3.1315 0.3202
H -0.7764 0.7453 1.4449
H -0.2352 -4.0766 0.3138
C 0.0639 -2.0205 0.7835
C 0.2376 -1.3861 -0.5791
H -1.4031 0.8762 -0.1982
H -0.9354 -3.5676 1.8668
C -0.7633 -3.2776 0.8353

Structure: CC[C@@H]1NC(=O)[C@@H]1CC(C)=O

16
C5H8ClNO
Cl 1.4202 -0.8667 2.2839
O 0.3463 -3.4254 0.2694
C 0.3605 -2.2404 0.0950
C 0.2314 -0.9900 0.9928
H -1.3474 2.7430 -0.0702
C -0.5693 2.0396 0.2184
C -0.5648 0.8233 -0.6969
C 0.5033 -0.1660 -0.2904
N 0.4987 -1.4465 -1.0085
H 0.3870 2.5606 0.1800
H 1.4896 0.2996 -0.2649
H -1.5339 0.3201 -0.6771
H -0.7596 -0.8483 1.4145
H -0.7462 1.7495 1.2543
H -0.3890 1.1313 -1.7298
H 0.6732 -1.6836 -1.9704

Structure: CC[C@@H]1NC(=O)[C@H]1Cl

24
C7H14N2O
H 2.6475 0.0101 1.3135
N -0.9041 0.7651 -1.6680
O 0.4193 -0.6962 -2.9501
H -0.3219 2.0835 -0.0910
H -1.0631 0.6149 1.7443
H 2.9604 -1.3787 -0.6638
C -1.4755 0.4620 0.7458
C -0.5109 1.0240 -0.2770
C -2.8405 1.1315 0.6556
H 1.0248 0.1796 2.0105
C 0.7868 0.2083 -0.5905
C 1.9878 -1.8489 -0.4541
H -1.7106 1.0282 -2.2089
H -1.5600 -0.6137 0.5952
N 1.0815 -0.9355 0.2336
C 1.6875 -0.5022 1.4823
H 1.5524 -2.1705 -1.3948
H -2.7615 2.2091 0.8029
H -3.3024 0.9572 -0.3164
H 2.1562 -2.7164 0.1811
H 1.6576 0.8735 -0.7109
H -3.5175 0.7398 1.4125
C 0.1399 -0.0566 -1.9688
H 1.8662 -1.3681 2.1170

Structure: CC[C@@H]1NC(=O)[C@@H]1N(C)C

19
C5H11NOSi
O 2.0526 -1.9901 1.5240
C -0.5105 0.7668 -0.8974
H 0.0237 -0.0407 2.4002
C 0.4024 0.5878 0.2949
H -0.7684 -0.2143 -1.3009
H -2.6862 -0.7938 1.1333
H 2.4611 0.0012 -0.4478
H 0.3970 2.6050 -1.5982
Si -1.4441 -1.5922 1.1671
H 1.0475 1.1474 -2.3507
C 0.0333 -0.4579 1.3927
C 1.3959 -1.0913 1.0709
N 1.6057 -0.2161 0.0367
H -1.4371 1.2345 -0.5568
H -0.5322 1.7533 -2.8292
C 0.1362 1.6179 -1.9811
H -1.3249 -2.3497 -0.0924
H -1.4973 -2.5276 2.3033
H 0.6454 1.5598 0.7313

Structure: CC[C@@H]1NC(=O)[C@@H]1[SiH3]